# Conformers (calculated, isolated molecules, atoms numbered as in the SMILES, hydrogens last, ±0.4 kJ/mol)

## CN(C)c1ncc(C(C)(C)CC(=O)O)c(B(O)O)c1OC(F)(F)F

| conformer | shape | ΔE (kJ/mol) |
| --- | --- | --- |
| 1 | C1-N2-C4-N5 -4°; C6-C7-C8-C9 14°; C7-C8-C11-C12 64°; C8-C11-C12-O13 -73°; C11-C12-O14-H40 -180° | 0.00 |
| 2 | C1-N2-C4-N5 -147°; C6-C7-C8-C9 -96°; C7-C8-C11-C12 52°; C8-C11-C12-O13 -129°; C11-C12-O14-H40 179° | 8.43 |
| 3 | C1-N2-C4-N5 -125°; C6-C7-C8-C9 -133°; C7-C8-C11-C12 178°; C8-C11-C12-O13 -79°; C11-C12-O14-H40 -180° | 12.82 |
| 4 | C1-N2-C4-N5 -135°; C6-C7-C8-C9 -48°; C7-C8-C11-C12 46°; C8-C11-C12-O13 74°; C11-C12-O14-H40 5°; hydrogen bond O18-H···O13 2.01 Å | 14.06 |
| 5 | C1-N2-C4-N5 9°; C6-C7-C8-C9 -7°; C7-C8-C11-C12 -135°; C8-C11-C12-O13 96°; C11-C12-O14-H40 178° | 16.07 |

## CN(C)c1ncc(CC(F)(F)F)nn1

| conformer | shape | ΔE (kJ/mol) |
| --- | --- | --- |
| 1 | C1-N2-C4-N5 -172°; C6-C7-C8-C9 -75°; C7-C8-C9-F10 -179° | 0.00 |
| 2 | C1-N2-C4-N5 -171°; C6-C7-C8-C9 -77°; C7-C8-C9-F10 -179° | 0.05 |
| 3 | C1-N2-C4-N5 170°; C6-C7-C8-C9 -75°; C7-C8-C9-F10 61° | 0.21 |